Geometry, computed (isolated molecules, Å, at the energy minimum):

19
C6H8F3NO
H -1.772 -1.731 -0.569
F 2.143 -1.054 2.435
F 2.023 1.096 2.514
H -2.300 1.415 0.911
C -0.704 0.877 -0.330
H -0.455 -2.358 -1.581
C -0.380 -0.256 -1.235
H 0.386 1.031 -2.725
C 1.656 0.009 1.823
C 0.173 0.015 -2.420
H -0.106 1.902 1.552
H -0.174 -1.918 0.112
H 0.431 -0.777 -3.108
H -0.739 1.844 -0.818
C -0.339 0.943 1.107
O 0.322 -0.124 1.754
C -0.710 -1.650 -0.797
N -1.683 0.630 0.754
F 2.228 0.108 0.622
SMILES: C=C(C)[C@H]1N[C@H]1OC(F)(F)F